Conformers of O=C(O)CCO/C=C/CCO (computed, isolated molecules, atoms numbered as in the SMILES, hydrogens last, ±0.004 eV):

| conformer | shape | energy above the lowest (eV) |
| --- | --- | --- |
| 1 | O1-C2-O3-H12 0°; O1-C2-C4-C5 -1°; C2-C4-C5-O6 180°; C4-C5-O6-C7 179°; C5-O6-C7-C8 0° | 0.000 |
| 2 | O1-C2-O3-H12 0°; O1-C2-C4-C5 -28°; C2-C4-C5-O6 -72°; C4-C5-O6-C7 176°; C5-O6-C7-C8 0° | 0.008 |
| 3 | O1-C2-O3-H12 0°; O1-C2-C4-C5 61°; C2-C4-C5-O6 77°; C4-C5-O6-C7 -85°; C5-O6-C7-C8 -12°; hydrogen bond O11-H···O1 2.04 Å | 0.047 |
| 4 | O1-C2-O3-H12 0°; O1-C2-C4-C5 1°; C2-C4-C5-O6 180°; C4-C5-O6-C7 180°; C5-O6-C7-C8 1° | 0.063 |
| 5 | O1-C2-O3-H12 0°; O1-C2-C4-C5 -1°; C2-C4-C5-O6 179°; C4-C5-O6-C7 180°; C5-O6-C7-C8 1° | 0.074 |